**Bonds broken and formed, computed (gas phase, 298.15 K, bond dissociation enthalpies in kJ/mol, ±1.9 kJ/mol)**

CC(C)(C)CC#N + methane, C → CC(C#N)C(C)(C)C + hydrogen, [H][H]
Broken: C-H in CC(C)(C)CC#N 394, C-H in methane, C 438
Formed: C-C in CC(C#N)C(C)(C)C 342, H-H in hydrogen, [H][H] 435
ΔH = 832 - 777 = 55 kJ/mol